Calculated electron affinities of radicals (gas phase, 298.15 K, ±0.5 kcal/mol)

| radical | anion | electron affinity (kcal/mol) |
| --- | --- | --- |
| C#CCC([O])COC | C#CCC([O-])COC | 51.1 |
| [C]#CCC(O)COC | [C-]#CCC(O)COC | 75.2 |